Computed conformers (gas phase, atoms numbered as in the SMILES, hydrogens last, machine-learned potential, ±0.1 kcal/mol)

**CN(C)[C@H]1C[C@@H](Br)[C@H]2NC[C@@H](CC(C)(C)C)CCC[C@]2(NO)C1**

conformer	shape	energy above the lowest (kcal/mol)
1	C1-N2-C4-C5 57°; C10-C11-C12-C13 -87°; C11-C12-C13-C14 57°; C19-C20-N21-O22 70°; C20-N21-O22-H57 -128°; N2 on C4 axial; Br7 on C6 axial; N9 on C8 equatorial; C19 on C20 equatorial; N21 on C20 axial; hydrogen bond N21-H···N2 2.22 Å	0.00
2	C1-N2-C4-C5 45°; C10-C11-C12-C13 -122°; C11-C12-C13-C14 -59°; C19-C20-N21-O22 -63°; C20-N21-O22-H57 -97°; hydrogen bond O22-H···N2 1.99 Å	0.66
3	C1-N2-C4-C5 57°; C10-C11-C12-C13 74°; C11-C12-C13-C14 -47°; C19-C20-N21-O22 70°; C20-N21-O22-H57 -127°; N2 on C4 axial; Br7 on C6 axial; N9 on C8 equatorial; C19 on C20 equatorial; N21 on C20 axial; hydrogen bond N21-H···N2 2.21 Å	3.64
4	C1-N2-C4-C5 -48°; C10-C11-C12-C13 -90°; C11-C12-C13-C14 176°; C19-C20-N21-O22 -154°; C20-N21-O22-H57 -109°	4.99
5	C1-N2-C4-C5 157°; C10-C11-C12-C13 -89°; C11-C12-C13-C14 -66°; C19-C20-N21-O22 65°; C20-N21-O22-H57 -128°	5.24

**OCc1ccc(O)o1**

conformer	shape	energy above the lowest (kcal/mol)
1	H9-O1-C2-C3 -57°; O1-C2-C3-C4 -107°; C5-C6-O7-H14 -177°	0.00
2	H9-O1-C2-C3 -59°; O1-C2-C3-C4 -110°; C5-C6-O7-H14 1°	0.43
3	H9-O1-C2-C3 -180°; O1-C2-C3-C4 1°; C5-C6-O7-H14 180°	2.08
4	H9-O1-C2-C3 -179°; O1-C2-C3-C4 -1°; C5-C6-O7-H14 0°	2.58

**C=Cc1ccc2ccc(Br)nc2c1**

conformer	shape	energy above the lowest (kcal/mol)
1	C1-C2-C3-C4 0°	0.00
2	C1-C2-C3-C4 -180°	0.69

**C#CC[C@H]1COC(=O)[C@H]1c1ccco1**

conformer	shape	energy above the lowest (kcal/mol)
1	C2-C3-C4-C5 65°; C7-C9-C10-C11 2°	0.00
2	C2-C3-C4-C5 61°; C7-C9-C10-C11 17°	1.12
3	C2-C3-C4-C5 -53°; C7-C9-C10-C11 6°	1.29
4	C2-C3-C4-C5 65°; C7-C9-C10-C11 -133°	1.52
5	C2-C3-C4-C5 172°; C7-C9-C10-C11 18°	1.88

**CS(=O)(=O)[C@]12CCC[C@H]1COC2**

conformer	shape	energy above the lowest (kcal/mol)
1	C1-S2-C5-C6 -179°	0.00
2	C1-S2-C5-C6 -65°	1.21
3	C1-S2-C5-C6 175°	1.71
4	C1-S2-C5-C6 52°	1.73
5	C1-S2-C5-C6 57°	2.59

**CS(=O)(=O)[C@]12CCC[C@@H]1COC2**

conformer	shape	energy above the lowest (kcal/mol)
1	C1-S2-C5-C6 171°	0.00
2	C1-S2-C5-C6 32°	3.39